Bond lengths and angles of c1ccc(Cc2cccc(NCC3CC3)c2)cc1, computed (isolated molecules, atoms numbered as in the SMILES, hydrogens last)

bond,length (Å)
C1:C2,1.393
C2:C3,1.388
C3:C4,1.397
C4-C5,1.509
C5-C6,1.511
C6:C7,1.389
C7:C8,1.396
C8:C9,1.382
C9:C10,1.404
C10-N11,1.390
N11-C12,1.450
C12-C13,1.499
C13-C14,1.505
C14-C15,1.505
C10:C16,1.395
C4:C17,1.392
C17:C18,1.393
C18:C1,1.388
C16:C6,1.397
C15-C13,1.498

angle,value (degrees)
C2-C1-C18,119.6
C1-C2-C3,120.2
C2-C3-C4,120.7
C3-C4-C5,120.1
C3-C4-C17,118.6
C5-C4-C17,121.2
C4-C5-C6,112.9
C5-C6-C7,120.9
C5-C6-C16,119.4
C7-C6-C16,119.7
C6-C7-C8,119.6
C7-C8-C9,120.7
C8-C9-C10,120.3
C9-C10-N11,119.4